Calculated vibrations (isolated molecules, harmonic)

COc1ccc(C(C)C)cc1-c1ccccc1, C16H18O:

Vibrational wavenumbers, cm⁻¹: 32, 51, 65, 79, 96, 113, 159, 199, 222, 236, 259, 273, 283, 313, 324, 350, 412, 432, 440, 468, 501, 529, 593, 624, 639, 646, 696, 709, 746, 759, 785, 826, 858, 862, 918, 924, 931, 936, 952, 973, 988, 1003, 1017, 1040, 1061, 1070, 1098, 1103, 1141, 1158, 1172, 1180, 1182, 1202, 1213, 1234, 1268, 1287, 1307, 1316, 1332, 1351, 1355, 1380, 1402, 1419, 1448, 1480, 1480, 1492, 1497, 1507, 1509, 1513, 1518, 1529, 1549, 1622, 1632, 1650, 1658, 3019, 3029, 3029, 3032, 3087, 3102, 3107, 3114, 3116, 3154, 3168, 3172, 3175, 3182, 3192, 3204, 3212, 3220
Zero-point energy: 782.9 kJ/mol
Entropy at 298.15 K (vibrations below 60 cm^-1 counted as 60): 528.8 J/(mol K)
Rotational constants (GHz): 0.630, 0.332, 0.238

COc1ccc(C(C)C)cc1NC(C)=O, C12H17NO2:

Vibrational wavenumbers, cm⁻¹: 28, 34, 50, 67, 88, 107, 111, 177, 193, 233, 236, 263, 265, 291, 305, 343, 346, 427, 456, 466, 492, 530, 567, 604, 638, 664, 675, 695, 748, 805, 819, 896, 925, 932, 945, 956, 974, 979, 1029, 1058, 1068, 1101, 1141, 1155, 1166, 1185, 1205, 1220, 1254, 1272, 1282, 1303, 1345, 1350, 1396, 1402, 1407, 1420, 1470, 1479, 1481, 1493, 1498, 1498, 1505, 1509, 1513, 1517, 1525, 1583, 1648, 1662, 1753, 3027, 3030, 3030, 3032, 3057, 3097, 3105, 3110, 3113, 3116, 3137, 3154, 3158, 3179, 3218, 3241, 3637
Zero-point energy: 715.8 kJ/mol
Entropy at 298.15 K (vibrations below 60 cm^-1 counted as 60): 533.5 J/(mol K)
Rotational constants (GHz): 0.668, 0.465, 0.292

COc1ccc(SC)cc1SC, C9H12OS2:

Vibrational wavenumbers, cm⁻¹: 23, 60, 72, 110, 119, 148, 166, 182, 201, 213, 268, 274, 331, 376, 397, 410, 470, 558, 593, 655, 714, 729, 737, 740, 826, 857, 921, 959, 976, 978, 994, 996, 1066, 1105, 1136, 1169, 1182, 1213, 1276, 1287, 1320, 1349, 1354, 1401, 1471, 1474, 1477, 1490, 1498, 1507, 1513, 1520, 1603, 1623, 3026, 3046, 3053, 3096, 3141, 3144, 3145, 3160, 3161, 3191, 3196, 3221
Zero-point energy: 500.4 kJ/mol
Entropy at 298.15 K (vibrations below 60 cm^-1 counted as 60): 489.0 J/(mol K)
Rotational constants (GHz): 1.149, 0.434, 0.341

CSc1cc(C=O)ccc1Cc1ccccc1, C15H14OS:

Vibrational wavenumbers, cm⁻¹: 18, 38, 44, 56, 96, 138, 156, 172, 190, 239, 255, 262, 321, 339, 410, 412, 428, 445, 453, 481, 541, 602, 626, 644, 693, 707, 735, 744, 751, 809, 822, 854, 857, 908, 915, 935, 952, 967, 974, 987, 994, 1004, 1019, 1020, 1050, 1087, 1100, 1149, 1172, 1190, 1201, 1215, 1222, 1234, 1292, 1308, 1342, 1348, 1359, 1370, 1407, 1444, 1477, 1483, 1490, 1491, 1513, 1532, 1614, 1633, 1638, 1653, 1751, 2931, 3034, 3049, 3080, 3143, 3150, 3171, 3171, 3172, 3186, 3187, 3195, 3207, 3220
Zero-point energy: 650.0 kJ/mol
Entropy at 298.15 K (vibrations below 60 cm^-1 counted as 60): 525.6 J/(mol K)
Rotational constants (GHz): 0.739, 0.261, 0.224

CSc1cc(S)ccc1C(C)C, C10H14S2:

Vibrational wavenumbers, cm⁻¹: 47, 63, 87, 99, 122, 162, 168, 197, 200, 235, 246, 260, 270, 370, 390, 400, 415, 496, 535, 580, 649, 698, 728, 751, 831, 840, 893, 915, 935, 939, 971, 975, 977, 994, 1069, 1077, 1141, 1144, 1160, 1189, 1237, 1282, 1300, 1350, 1363, 1378, 1402, 1413, 1423, 1473, 1490, 1492, 1498, 1503, 1509, 1520, 1593, 1632, 2718, 3030, 3033, 3046, 3072, 3104, 3111, 3112, 3120, 3138, 3145, 3174, 3186, 3191
Zero-point energy: 557.8 kJ/mol
Entropy at 298.15 K (vibrations below 60 cm^-1 counted as 60): 492.6 J/(mol K)
Rotational constants (GHz): 0.992, 0.477, 0.362

CSc1ccc(-c2ccccc2)cc1C(=O)O, C14H12O2S:

Vibrational wavenumbers, cm⁻¹: 40, 46, 57, 83, 107, 129, 152, 165, 212, 240, 251, 291, 350, 366, 411, 418, 435, 476, 506, 566, 600, 627, 664, 676, 707, 710, 722, 733, 749, 775, 798, 857, 860, 866, 934, 956, 984, 989, 991, 999, 1008, 1017, 1042, 1062, 1074, 1104, 1150, 1158, 1175, 1204, 1250, 1280, 1292, 1316, 1329, 1358, 1358, 1391, 1428, 1476, 1483, 1488, 1501, 1538, 1593, 1630, 1643, 1654, 1805, 3054, 3153, 3156, 3179, 3183, 3188, 3192, 3200, 3204, 3210, 3211, 3502
Zero-point energy: 590.6 kJ/mol
Entropy at 298.15 K (vibrations below 60 cm^-1 counted as 60): 517.3 J/(mol K)
Rotational constants (GHz): 0.976, 0.217, 0.188